Enthalpies of isomers of C8H8FNO2 (calculated, gas phase, 298.15 K, ±0.01 eV):

{"isomer": "O/N=C(/F)COc1ccccc1", "enthalpy_above_the_lowest_of_these_ev": 0.056}
{"isomer": "O/N=C(\\F)COc1ccccc1", "enthalpy_above_the_lowest_of_these_ev": 0.000}